## Deprotonation enthalpies (computed, gas phase, 298.15 K, machine-learned potential, ±0.5 kcal/mol)

### CCCNS(=O)(=O)CO

ion formed: atom | deprotonation enthalpy (kcal/mol)
CCC[N-]S(=O)(=O)CO: N | 340.8
CCCNS(=O)(=O)C[O-]: O | 347.1
CCCNS(=O)(=O)[CH-]O: C | 371.0

### CCCNS(=O)(=O)CS

CCCNS(=O)(=O)C[S-]: S | 332.1
CCC[N-]S(=O)(=O)CS: N | 342.3
CCCNS(=O)(=O)[CH-]S: C | 356.3